Isomers, calculated (gas phase, 298.15 K, from a machine-learned potential, ±0.3 kcal/mol):

C11H21NO

isomer: enthalpy above the lowest of these (kcal/mol)
CC(=O)N[C@H]1CC[C@@H](C(C)(C)C)C1: 0.0
CC(=O)N[C@H]1CC[C@H](C(C)(C)C)C1: 0.1

C5H12ClN

CC(C)(Cl)CCN: 0.0
CC(C)(CN)CCl: 0.7